Computed isomers (isolated molecules, 298.15 K):

C16H25ClN6O (±1.4 kJ/mol):

{"isomer": "CC(C)c1cnc(/N=N/[C@@H]2C[C@H]3NC[C@@H](Cl)[C@@]3(CCO)CN2)cn1", "enthalpy_above_the_lowest_of_these_kj_per_mol": 0}
{"isomer": "CC(C)c1cnc(/N=N/[C@@H]2C[C@H]3NC[C@H](Cl)[C@@]3(CCO)CN2)cn1", "enthalpy_above_the_lowest_of_these_kj_per_mol": 1}
{"isomer": "CC(C)c1cnc(/N=N/[C@@H]2C[C@@H]3NC[C@H](Cl)[C@@]3(CCO)CN2)cn1", "enthalpy_above_the_lowest_of_these_kj_per_mol": 5}
{"isomer": "CC(C)c1cnc(/N=N/[C@@H]2C[C@H]3NC[C@H](Cl)[C@]3(CCO)CN2)cn1", "enthalpy_above_the_lowest_of_these_kj_per_mol": 6}

C5H11NOSi (±0.8 kJ/mol):

{"isomer": "COC/N=C/C=C/[SiH3]", "enthalpy_above_the_lowest_of_these_kj_per_mol": 0}
{"isomer": "COC/N=C/C=C\\[SiH3]", "enthalpy_above_the_lowest_of_these_kj_per_mol": 7}
{"isomer": "COC/N=C\\C=C\\[SiH3]", "enthalpy_above_the_lowest_of_these_kj_per_mol": 16}
{"isomer": "COC/N=C\\C=C/[SiH3]", "enthalpy_above_the_lowest_of_these_kj_per_mol": 25}

C11H13NO2 (±1 kJ/mol):

{"isomer": "CC(=O)O[N@@]1C[C@@H]1c1ccc(C)cc1", "enthalpy_above_the_lowest_of_these_kj_per_mol": 0}
{"isomer": "CC(=O)O[N@@]1C[C@H]1c1ccc(C)cc1", "enthalpy_above_the_lowest_of_these_kj_per_mol": 4}

C6H12FNSi (±0.8 kJ/mol):

{"isomer": "C[Si](C)(C)/C=C/C=N/F", "enthalpy_above_the_lowest_of_these_kj_per_mol": 0}
{"isomer": "C[Si](C)(C)/C=C/C=N\\F", "enthalpy_above_the_lowest_of_these_kj_per_mol": 2}
{"isomer": "C[Si](C)(C)/C=C\\C=N\\F", "enthalpy_above_the_lowest_of_these_kj_per_mol": 4}
{"isomer": "C[Si](C)(C)/C=C\\C=N/F", "enthalpy_above_the_lowest_of_these_kj_per_mol": 7}

C11H15NO2 (±3 kJ/mol):

{"isomer": "CC(C)[C@@H](O)NC(=O)c1ccccc1", "enthalpy_above_the_lowest_of_these_kj_per_mol": 0}
{"isomer": "CC(C)CC(=O)Nc1cccc(O)c1", "enthalpy_above_the_lowest_of_these_kj_per_mol": 6}
{"isomer": "CC(=O)Oc1cc(N)ccc1C(C)C", "enthalpy_above_the_lowest_of_these_kj_per_mol": 17}
{"isomer": "COC(=O)c1cnccc1C(C)(C)C", "enthalpy_above_the_lowest_of_these_kj_per_mol": 69}
{"isomer": "CC(C)CC(=O)[C@@H](O)c1ccncc1", "enthalpy_above_the_lowest_of_these_kj_per_mol": 82}
{"isomer": "CCC(=O)CN(C)c1ccccc1O", "enthalpy_above_the_lowest_of_these_kj_per_mol": 107}
{"isomer": "OC(O)(CC1CCC1)c1ccncc1", "enthalpy_above_the_lowest_of_these_kj_per_mol": 140}
{"isomer": "CCCCCc1ccc([N+](=O)[O-])cc1", "enthalpy_above_the_lowest_of_these_kj_per_mol": 307}

C6H10O3 (±1.7 kJ/mol):

{"isomer": "C=C[C@@H](CO)OC(C)=O", "enthalpy_above_the_lowest_of_these_kj_per_mol": 0}
{"isomer": "C=CCOC(=O)CCO", "enthalpy_above_the_lowest_of_these_kj_per_mol": 7}
{"isomer": "CC[C@@H]1O[C@H]1C(=O)OC", "enthalpy_above_the_lowest_of_these_kj_per_mol": 53}
{"isomer": "C=CCOC(=O)COC", "enthalpy_above_the_lowest_of_these_kj_per_mol": 69}